Conformers (calculated, isolated molecules, atoms numbered as in the SMILES, hydrogens last, ±0.1 kcal/mol)

**CP(C)CC(C)(C)C1(/C=N/[C@@]23CC[C@H]2CCS3)CCC1**

conformer: shape, energy above the lowest (kcal/mol)
- 1: C1-P2-C4-C5 -100°; P2-C4-C5-C6 65°; C4-C5-C8-C9 -40°; C5-C8-C9-N10 -107°; C9-N10-C11-C12 119°, 0.00
- 2: C1-P2-C4-C5 167°; P2-C4-C5-C6 -67°; C4-C5-C8-C9 -72°; C5-C8-C9-N10 103°; C9-N10-C11-C12 131°, 0.40
- 3: C1-P2-C4-C5 164°; P2-C4-C5-C6 50°; C4-C5-C8-C9 168°; C5-C8-C9-N10 108°; C9-N10-C11-C12 134°, 1.04
- 4: C1-P2-C4-C5 97°; P2-C4-C5-C6 70°; C4-C5-C8-C9 -172°; C5-C8-C9-N10 121°; C9-N10-C11-C12 132°, 1.23
- 5: C1-P2-C4-C5 97°; P2-C4-C5-C6 65°; C4-C5-C8-C9 -60°; C5-C8-C9-N10 111°; C9-N10-C11-C12 74°, 2.19

**c1cc(-c2ccnc(C3CCC3)n2)ccn1**

- 1: C2-C3-C4-C5 157°; N7-C8-C9-C10 126°, 0.00
- 2: C2-C3-C4-C5 -156°; N7-C8-C9-C10 -51°, 0.04
- 3: C2-C3-C4-C5 159°; N7-C8-C9-C10 -148°, 0.86
- 4: C2-C3-C4-C5 -158°; N7-C8-C9-C10 118°, 0.88
- 5: C2-C3-C4-C5 18°; N7-C8-C9-C10 -165°, 1.16

**c1occ2c1CC[C@@H](/N=N/C1CCCCCC1)C2**

- 1: C7-C8-N9-N10 -121°; N9-N10-C11-C12 130°, 0.00
- 2: C7-C8-N9-N10 -134°; N9-N10-C11-C12 119°, 0.18
- 3: C7-C8-N9-N10 -113°; N9-N10-C11-C12 -105°, 0.43
- 4: C7-C8-N9-N10 -126°; N9-N10-C11-C12 114°, 0.61
- 5: C7-C8-N9-N10 -108°; N9-N10-C11-C12 113°, 1.29

**CC(=O)N[SiH2]C[SiH3]**

- 1: C1-C2-N4-Si5 179°; C2-N4-Si5-C6 -60°; N4-Si5-C6-Si7 -38°, 0.00
- 2: C1-C2-N4-Si5 174°; C2-N4-Si5-C6 71°; N4-Si5-C6-Si7 -59°, 0.57
- 3: C1-C2-N4-Si5 178°; C2-N4-Si5-C6 63°; N4-Si5-C6-Si7 178°, 0.99
- 4: C1-C2-N4-Si5 -179°; C2-N4-Si5-C6 -180°; N4-Si5-C6-Si7 -178°, 2.41
- 5: C1-C2-N4-Si5 0°; C2-N4-Si5-C6 -180°; N4-Si5-C6-Si7 -180°, 3.61

18
CC(=O)N[SiH2]C[SiH3] conformer 1, 0.00 kcal/mol
C 0.0543 0.2407 -2.8257
C 0.0541 -0.4705 -1.4994
O -0.7893 -1.2925 -1.1801
N 1.0516 -0.1463 -0.6212
Si 1.0740 -0.9324 0.9457
C -0.4682 -0.5778 1.9108
Si -1.1024 1.1649 1.7115
H 1.0164 0.1226 -3.3224
H -0.1173 1.3056 -2.6700
H -0.7342 -0.1641 -3.4498
H 1.7383 0.5249 -0.9203
H 1.3044 -2.3762 0.7784
H 2.2437 -0.3221 1.6107
H -1.2477 -1.2721 1.5934
H -0.2639 -0.7619 2.9693
H -0.0205 2.1344 1.9922
H -2.2152 1.4334 2.6441
H -1.5780 1.3896 0.3326

18
CC(=O)N[SiH2]C[SiH3] conformer 2, 0.57 kcal/mol
C 0.7204 -0.3533 2.8265
C 0.6832 -0.1639 1.3338
O 1.0177 -1.0374 0.5489
N 0.2810 1.0531 0.8617
Si 0.3745 1.3671 -0.8619
C -0.8799 0.4321 -1.8513
Si -0.8943 -1.4411 -1.7966
H 1.6534 0.0578 3.2111
H -0.1055 0.1568 3.3182
H 0.6895 -1.4141 3.0503
H 0.0216 1.7526 1.5362
H 1.7401 1.0958 -1.3376
H 0.1051 2.8184 -0.9398
H -1.8760 0.7870 -1.5721
H -0.7323 0.7279 -2.8959
H 0.4279 -2.0019 -2.1177
H -1.3728 -1.9261 -0.4908
H -1.8535 -1.9110 -2.8229

18
CC(=O)N[SiH2]C[SiH3] conformer 3, 0.99 kcal/mol
C 1.5544 0.9247 2.8875
C 1.1684 0.5967 1.4684
O 1.9110 -0.0178 0.7204
N -0.0504 1.0271 1.0233
Si -0.5170 0.7119 -0.6376
C -0.6658 -1.0967 -1.0043
Si -1.2174 -1.5023 -2.7398
H 2.3334 1.6848 2.8640
H 1.9717 0.0348 3.3501
H 0.7202 1.2918 3.4801
H -0.6328 1.5276 1.6719
H 0.4382 1.3576 -1.5516
H -1.8322 1.3765 -0.7488
H -1.3721 -1.5437 -0.2996
H 0.3124 -1.5476 -0.8219
H -0.3086 -0.8853 -3.7266
H -1.2341 -2.9613 -2.9620
H -2.5793 -0.9787 -2.9734

18
CC(=O)N[SiH2]C[SiH3] conformer 4, 2.41 kcal/mol
C 2.7172 -0.0857 -2.3145
C 1.4011 0.4248 -1.7865
O 0.7586 1.2851 -2.3638
N 0.9212 -0.1207 -0.6275
Si -0.6197 0.4423 -0.0115
C -0.9298 -0.5118 1.5567
Si -2.5564 -0.1228 2.3898
H 2.5236 -0.6706 -3.2119
H 3.2526 -0.7028 -1.5973
H 3.3308 0.7649 -2.5982
H 1.4776 -0.8251 -0.1742
H -0.5518 1.8829 0.2788
H -1.6841 0.1702 -0.9901
H -0.9077 -1.5835 1.3388
H -0.1244 -0.3065 2.2675
H -2.6268 1.3153 2.7165
H -2.7043 -0.8975 3.6376
H -3.6776 -0.4586 1.4899